# Reaction enthalpies from bond strengths (calculated, isolated molecules, 298.15 K, bond dissociation enthalpies in kJ/mol, from a machine-learned potential, ±2 kJ/mol)

CC(C)CC(C)C(=O)O + hydrogen chloride (Cl) -> CC(C)C(Cl)C(C)C(=O)O + hydrogen ([H][H])
Broken: C-H in CC(C)CC(C)C(=O)O 418.7, Cl-H in hydrogen chloride (Cl) 431.1
Formed: C-Cl in CC(C)C(Cl)C(C)C(=O)O 356.1, H-H in hydrogen ([H][H]) 435.4
ΔH = 849.8 - 791.5 = 58.3 kJ/mol